## Vibrations (calculated, gas phase, harmonic)

### OB(O)/C=C/c1ccc(/C=N/[C@@H]2Cc3ccccc32)cc1Cl, C17H15BClNO2

Vibrational wavenumbers, cm⁻¹: 15, 22, 25, 39, 51, 72, 88, 98, 121, 156, 158, 204, 224, 243, 255, 268, 330, 371, 395, 400, 432, 440, 451, 488, 494, 497, 514, 542, 571, 591, 598, 644, 655, 660, 722, 725, 737, 760, 808, 815, 833, 842, 852, 878, 886, 898, 913, 944, 959, 974, 998, 1001, 1013, 1016, 1019, 1026, 1036, 1066, 1069, 1108, 1135, 1155, 1161, 1170, 1199, 1216, 1220, 1232, 1238, 1259, 1305, 1306, 1309, 1324, 1356, 1366, 1382, 1388, 1429, 1434, 1474, 1492, 1496, 1527, 1595, 1640, 1645, 1650, 1674, 1694, 3044, 3067, 3071, 3126, 3143, 3153, 3176, 3185, 3190, 3195, 3195, 3203, 3214, 3859, 3891
Zero-point energy: 179.0 kcal/mol
Entropy at 298.15 K (vibrations below 60 cm^-1 counted as 60): 613.1 J/(mol K)
Rotational constants (GHz): 0.705, 0.082, 0.076

### OB(O)/C=C/c1ccc(/C=N\[C@@H]2Cc3ccccc32)cc1Cl, C17H15BClNO2

Vibrational wavenumbers, cm⁻¹: 17, 27, 30, 36, 66, 78, 89, 112, 120, 171, 178, 197, 207, 237, 265, 318, 341, 377, 400, 408, 417, 431, 449, 457, 500, 502, 515, 534, 558, 568, 626, 642, 650, 672, 722, 732, 748, 753, 787, 814, 834, 850, 860, 878, 883, 896, 906, 916, 953, 954, 967, 990, 999, 1018, 1023, 1028, 1031, 1066, 1073, 1106, 1141, 1156, 1165, 1170, 1207, 1217, 1219, 1229, 1242, 1244, 1305, 1307, 1310, 1336, 1350, 1369, 1385, 1399, 1410, 1442, 1468, 1492, 1497, 1521, 1591, 1640, 1645, 1647, 1669, 1680, 3033, 3066, 3095, 3128, 3150, 3176, 3183, 3184, 3191, 3194, 3196, 3202, 3221, 3878, 3888
Zero-point energy: 179.0 kcal/mol
Entropy at 298.15 K (vibrations below 60 cm^-1 counted as 60): 609.3 J/(mol K)
Rotational constants (GHz): 0.430, 0.105, 0.088